## Enthalpies of isomers, computed (isolated molecules, 298.15 K)

### C6H12N4 (±0.02 eV)

isomer	ΔH relative to the lowest isomer listed (eV)
CN(C)c1nc(CN)c[nH]1	0.481
CN(C)c1cc(CN)n[nH]1	1.144
CC(C)n1cnc(CN)n1	0.227
CN(C)c1cc(CN)[nH]n1	1.009
CC(C)[C@H](N)c1nnc[nH]1	0.348
Cc1[nH]nnc1NC(C)C	0.978
CN(C)c1c[nH]c(CN)n1	0.458
CC(C)(C)n1ncnc1N	0.000

### C8H14Si (±0.008 eV)

isomer	ΔH relative to the lowest isomer listed (eV)
CC#C[C@H]1CC[C@@H]([SiH3])C1	0.000
CC#C[C@H]1CC[C@H]([SiH3])C1	0.000

### C11H12F3N3O4 (±0.04 eV)

isomer	ΔH relative to the lowest isomer listed (eV)
CCc1cc(C(N)=O)c([N+](=O)[O-])c(CN)c1OC(F)(F)F	2.889
NC(=O)N(C(=O)c1cnoc1)[C@H]1CC[C@H](OC(F)(F)F)C1	1.005
COC(=O)c1nc(/C(=N/O)C(C)C)cnc1OC(F)(F)F	2.317
O=C(O)[C@H]1CC[C@@H](CC(F)(F)F)[C@]1(O)Oc1ccnnn1	1.387
O=C(O)[C@@H]1CC[C@@H](C(=O)c2nc(OC(F)(F)F)n[nH]2)CC1	0.000